Reaction energies (computed, gas phase, 298.15 K, machine-learned potential, ±3 kJ/mol)

{"reaction": "CS(=O)(=O)c1cncc(CCCC2Cc3cnncc32)c1CN + ClCl ⇌ CS(=O)(=O)c1c(Cl)ncc(CCCC2Cc3cnncc32)c1CN + Cl", "reaction_enthalpy_kj_per_mol": -94}
{"reaction": "NCCNC(=O)OCCO + C ⇌ CCN + CNC(=O)OCCO", "reaction_enthalpy_kj_per_mol": 23}
{"reaction": "O=Cc1coc(C=O)n1 + O ⇌ O=Cc1nc(C(O)O)co1", "reaction_enthalpy_kj_per_mol": -22}